A distorted molecule: calculated forces (kJ/mol/nm, ±9) and positions (nm); atoms in the order of the SMILES, hydrogens last

## C[S@](=O)/C=N/CF

Energy above the relaxed shape: 448.6 kJ/mol

atom	Fx (kJ/mol/nm)	Fy (kJ/mol/nm)	Fz (kJ/mol/nm)	x (nm)	y (nm)	z (nm)
C1	-4113	3369	-5265	-0.1709	-0.1007	-0.0975
S2	-2060	-3115	13635	-0.1493	0.0823	-0.1281
O3	5043	1875	-13068	-0.0928	0.0924	-0.2459
C4	-762	1631	520	0.0232	0.0685	-0.0166
N5	-9692	1028	-9131	0.0346	0.0166	0.1022
C6	13681	1437	9760	0.1353	0.0113	0.1633
F7	-1437	-299	-374	0.2683	0.0863	0.1102
H8	1793	-980	1150	-0.2774	-0.1050	-0.1453
H9	-292	-1040	5864	-0.1595	-0.1221	-0.0043
H10	1424	-781	-1778	-0.0991	-0.1565	-0.1457
H11	-1394	-1622	918	0.1069	0.1361	-0.0663
H12	-1033	-599	-1495	0.1441	0.0675	0.2657
H13	-1156	-904	-733	0.1997	-0.0729	0.1915